**Computed heats of reaction (gas phase, 298.15 K, ±0.8 kcal/mol)**

reaction	type	reaction enthalpy (kcal/mol)	Gibbs energy of reaction (kcal/mol)
O=C(c1ccc(F)cc1)C1CC1 + ClCl = O=C(c1ccc(F)c(Cl)c1)C1CC1 + Cl	chlorination of the aromatic ring	-26.3	-25.8